Distorted molecules: calculated positions (Å) and forces (kJ/mol/Å, ±0.9); atoms in the order of the SMILES, hydrogens last

COCCO/C=C\C1CCC1

Energy above the relaxed shape: 453.8 kJ/mol

C1: at (1.844, 3.329, -2.965); force (-424.5, 204.4, 85.3)
O2: at (2.210, 2.985, -1.691); force (174.2, -0.9, -29.9)
C3: at (1.409, 2.009, -1.158); force (-168.7, -39.2, 83.7)
C4: at (1.978, 1.528, 0.182); force (-486.5, 399.8, 91.2)
O5: at (1.124, 0.665, 0.818); force (-139.8, -410.0, -35.4)
C6: at (1.165, -0.668, 0.327); force (-249.1, -150.0, -1.0)
C7: at (0.068, -1.613, 0.515); force (1454.0, 71.6, -580.3)
C8: at (-1.021, -1.440, 1.142); force (-768.6, 28.9, 493.4)
C9: at (-1.417, -2.394, 2.381); force (-244.2, -167.1, -675.0)
C10: at (-2.948, -2.349, 1.644); force (354.3, 537.6, 285.8)
C11: at (-2.206, -1.969, 0.357); force (-314.1, 649.9, 546.4)
H12: at (0.752, 3.826, -2.991); force (173.4, -102.3, 32.1)
H13: at (2.402, 4.072, -3.390); force (197.6, 185.1, -34.7)
H14: at (1.786, 2.602, -3.686); force (3.7, -250.0, -122.2)
H15: at (1.216, 1.122, -1.799); force (43.8, 38.6, -6.5)
H16: at (0.405, 2.497, -1.025); force (42.9, -72.2, 32.8)
H17: at (1.910, 2.305, 0.967); force (79.9, 58.2, -101.1)
H18: at (2.878, 1.168, 0.159); force (516.9, -192.0, -62.6)
H19: at (2.028, -0.976, -0.354); force (-102.8, 69.8, 115.4)
H20: at (0.476, -2.574, 0.106); force (-101.2, 54.1, 36.8)
H21: at (-1.116, -0.376, 1.383); force (-52.9, -24.2, 33.7)
H22: at (-1.347, -2.036, 3.269); force (46.5, 236.1, 544.1)
H23: at (-1.022, -3.418, 2.342); force (13.1, 42.4, -35.1)
H24: at (-3.443, -1.367, 2.155); force (64.6, -254.3, -127.8)
H25: at (-3.413, -3.214, 1.768); force (-249.0, -323.0, 21.6)
H26: at (-2.766, -1.191, -0.103); force (-16.5, 45.0, -111.9)
H27: at (-2.127, -2.737, -0.163); force (153.2, -637.0, -478.7)

Bond to hydrogen, length, relaxed length, force on H away from its neighbour:
C1–H12 1.200 1.094 -200.8
C1–H13 1.022 1.085 256.9
C1–H14 1.026 1.095 262.9
C3–H15 1.111 1.096 -34.7
C3–H16 1.124 1.096 -65.8
C4–H17 1.107 1.087 -35.8
C4–H18 0.970 1.094 552.6
C6–H19 1.142 1.084 -165.4
C7–H20 1.121 1.084 -96.6
C8–H21 1.095 1.090 -11.5
C9–H22 0.960 1.089 594.7
C9–H23 1.098 1.090 -33.6
C10–H24 1.213 1.090 -286.2
C10–H25 0.990 1.088 401.9
C11–H26 1.063 1.088 90.0
C11–H27 0.931 1.090 806.0

O=C(/C=C/O)Cc1ccc(Cl)cc1

Energy above the relaxed shape: 846.5 kJ/mol

O1: at (-3.153, -0.269, -0.324); force (284.0, 17.0, 251.3)
C2: at (-2.144, -0.342, 0.421); force (147.4, -236.5, -99.4)
C3: at (-1.581, 0.660, 1.427); force (-91.6, -120.8, -136.6)
C4: at (-2.342, 1.692, 1.574); force (-470.0, 251.4, 5.1)
O5: at (-2.132, 2.880, 2.310); force (300.3, -392.7, 255.1)
C6: at (-1.042, -1.583, 0.302); force (131.4, 93.0, -220.2)
C7: at (0.465, -0.938, -0.490); force (-940.2, -185.6, 159.3)
C8: at (0.221, -0.364, -1.640); force (594.5, -1.8, 6.7)
C9: at (1.363, 0.107, -2.250); force (381.2, 233.5, -171.5)
C10: at (2.684, 0.140, -1.826); force (-511.2, -666.1, 797.0)
Cl11: at (4.030, 0.713, -2.262); force (522.8, 292.9, -304.1)
C12: at (2.893, -0.767, -0.257); force (-1109.1, 242.6, -843.5)
C13: at (1.537, -0.855, 0.204); force (798.8, -328.0, 585.2)
H14: at (-0.706, 0.674, 2.004); force (161.1, -103.3, 4.3)
H15: at (-3.432, 1.435, 1.105); force (232.4, 191.8, 91.6)
H16: at (-1.322, 2.498, 3.118); force (-335.7, 198.3, -350.0)
H17: at (-0.698, -2.079, 1.249); force (-59.4, 78.5, -67.2)
H18: at (-1.305, -2.373, -0.476); force (-20.2, 103.8, 118.8)
H19: at (-0.578, -0.173, -2.116); force (-598.5, 68.4, -275.1)
H20: at (1.431, 0.755, -3.095); force (-138.4, 26.9, -114.5)
H21: at (3.624, -0.599, 0.283); force (698.3, 116.7, 479.8)
H22: at (1.451, -1.344, 1.275); force (22.1, 120.0, -171.8)

Bond to hydrogen, length, relaxed length, force on H away from its neighbour:
C3–H14 1.048 1.083 135.5
C4–H15 1.214 1.081 -284.6
O5–H16 1.206 0.962 -522.7
C6–H17 1.123 1.091 -109.5
C6–H18 1.140 1.089 -148.4
C8–H19 0.949 1.081 655.3
C9–H20 1.067 1.080 98.2
C12–H21 0.924 1.080 853.9
C13–H22 1.180 1.083 -207.2

C=CC[C@H](O)[C@H](O)CCN

Energy above the relaxed shape: 172.9 kJ/mol

C1: at (-2.043, 0.677, -3.527); force (-89.5, -26.8, -80.5)
C2: at (-1.461, -0.260, -2.830); force (-132.7, -127.7, -91.9)
C3: at (-0.495, -0.050, -1.795); force (320.1, -139.0, 101.9)
C4: at (-0.894, -0.703, -0.463); force (150.5, 226.6, 46.4)
O5: at (-1.959, 0.062, 0.088); force (35.4, -9.5, 48.2)
C6: at (0.309, -0.849, 0.527); force (-359.5, 482.0, 268.9)
O7: at (-0.362, -1.307, 1.736); force (223.0, 14.5, 121.0)
C8: at (0.958, 0.603, 0.904); force (-10.4, -227.8, -403.6)
C9: at (2.099, 0.470, 1.806); force (-147.5, 109.7, 300.3)
N10: at (1.602, 0.173, 3.207); force (-261.1, -194.4, -582.0)
H11: at (-1.818, 1.663, -3.433); force (98.8, 267.7, 68.6)
H12: at (-2.828, 0.588, -4.236); force (-46.3, -93.1, -50.9)
H13: at (-1.814, -1.263, -3.032); force (21.3, -29.9, 23.7)
H14: at (0.522, -0.624, -2.096); force (-183.1, 132.7, 50.8)
H15: at (-0.284, 1.014, -1.652); force (7.8, -22.2, 0.0)
H16: at (-1.213, -1.668, -0.627); force (-85.6, -228.4, -53.9)
H17: at (-2.030, -0.183, 1.029); force (18.0, -6.1, -56.2)
H18: at (1.064, -1.440, 0.198); force (197.0, -208.3, -98.5)
H19: at (0.279, -1.048, 2.518); force (-149.1, -53.2, -176.0)
H20: at (1.357, 0.935, -0.100); force (-25.4, 0.4, 88.7)
H21: at (0.219, 1.319, 1.173); force (-63.4, 33.7, 51.5)
H22: at (2.776, -0.271, 1.568); force (119.8, -161.0, -76.7)
H23: at (2.619, 1.387, 1.884); force (81.3, 106.7, -30.8)
H24: at (1.144, 0.920, 3.539); force (-172.2, 301.8, 157.0)
H25: at (2.314, -0.074, 3.712); force (452.8, -148.2, 374.0)

Bond to hydrogen, length, relaxed length, force on H away from its neighbour:
C1–H11 1.016 1.082 288.1
C1–H12 1.062 1.080 76.0
C2–H13 1.082 1.086 16.3
C3–H14 1.206 1.095 -230.2
C3–H15 1.094 1.090 -20.1
C4–H16 1.030 1.098 249.2
O5–H17 0.975 0.964 -54.0
C6–H18 1.014 1.099 300.1
O7–H19 1.044 0.973 -236.6
C8–H20 1.130 1.090 -87.6
C8–H21 1.064 1.094 79.8
C9–H22 1.032 1.091 212.0
C9–H23 1.057 1.094 130.3
N10–H24 0.937 1.012 380.4
N10–H25 0.907 1.010 603.9

C=CC/N=C(/Cc1cccs1)OC

Energy above the relaxed shape: 296.4 kJ/mol

C1: at (-1.114, -1.880, 3.289); force (104.0, -164.5, 598.5)
C2: at (-2.115, -1.512, 2.568); force (-303.4, -37.3, -48.6)
C3: at (-2.020, -1.211, 1.108); force (-116.8, 348.2, 445.8)
N4: at (-0.697, -1.315, 0.752); force (245.2, 191.1, -419.2)
C5: at (-0.456, -0.700, -0.400); force (206.4, -309.3, 107.9)
C6: at (0.969, -0.789, -1.018); force (-235.6, 417.9, 205.6)
C7: at (1.667, 0.548, -0.885); force (-82.0, 253.0, 214.4)
C8: at (1.425, 1.571, 0.196); force (284.8, -228.3, -577.4)
C9: at (2.296, 2.724, -0.115); force (-244.8, -149.0, 387.1)
C10: at (3.125, 2.532, -1.137); force (132.0, 141.3, -198.4)
S11: at (2.870, 1.056, -2.016); force (-41.6, 56.1, 99.8)
O12: at (-1.426, -0.246, -1.129); force (-144.4, 149.4, -271.5)
C13: at (-1.199, 0.257, -2.561); force (321.7, -13.1, 232.4)
H14: at (-1.290, -2.142, 4.543); force (42.1, 83.9, -369.9)
H15: at (-0.108, -2.039, 2.982); force (35.9, 11.2, -41.0)
H16: at (-3.136, -1.474, 3.030); force (96.3, 12.9, -48.2)
H17: at (-2.767, -1.685, 0.616); force (-173.8, -195.8, -204.9)
H18: at (-2.457, -0.146, 1.184); force (85.9, -73.7, -89.6)
H19: at (1.438, -1.385, -0.385); force (206.5, -293.4, 259.8)
H20: at (1.020, -1.185, -1.945); force (-19.0, -101.9, -297.5)
H21: at (0.783, 1.250, 0.955); force (-81.4, 40.0, 124.6)
H22: at (2.269, 3.476, 0.699); force (49.8, 10.0, -124.0)
H23: at (3.777, 3.348, -1.532); force (-41.4, -116.2, 28.2)
H24: at (-0.925, -0.589, -3.240); force (-44.8, 75.9, 68.5)
H25: at (-0.342, 1.051, -2.502); force (-144.1, -151.4, -25.6)
H26: at (-2.094, 0.750, -2.762); force (-137.6, 43.2, -56.8)

Bond to hydrogen, length, relaxed length, force on H away from its neighbour:
C1–H14 1.293 1.080 -381.4
C1–H15 1.064 1.080 44.1
C2–H16 1.121 1.085 -107.1
C3–H17 1.012 1.095 319.5
C3–H18 1.154 1.095 -106.5
C6–H19 0.988 1.088 441.5
C6–H20 1.009 1.091 312.3
C8–H21 1.045 1.081 128.3
C9–H22 1.109 1.078 -85.5
C10–H23 1.117 1.077 -119.1
C13–H24 1.119 1.090 -109.9
C13–H25 1.170 1.089 -209.6
C13–H26 1.041 1.085 149.7

COCc1ccc(C=O)cc1

Energy above the relaxed shape: 281.4 kJ/mol

C1: at (2.816, -2.612, -0.211); force (-0.9, -2.8, -2.6)
O2: at (1.567, -1.975, -0.072); force (2.2, 7.3, -0.6)
C3: at (1.684, -0.586, -0.235); force (-30.2, -53.7, 8.6)
C4: at (0.347, 0.079, -0.071); force (481.7, 483.8, -127.3)
C5: at (0.270, 1.471, -0.190); force (114.5, 104.7, -29.6)
C6: at (-0.939, 2.125, -0.047); force (-9.4, 14.3, 0.1)
C7: at (-2.096, 1.388, 0.218); force (-114.8, 102.9, 10.3)
C8: at (-3.399, 2.062, 0.376); force (4.7, 25.9, -3.8)
O9: at (-3.567, 3.258, 0.292); force (-7.8, 0.5, 1.4)
C10: at (-2.022, 0.005, 0.337); force (-587.8, 460.6, 55.3)
C11: at (-0.823, -0.331, 0.166); force (139.4, -1488.0, 118.4)
H12: at (3.242, -2.430, -1.203); force (0.6, -0.7, -0.2)
H13: at (2.653, -3.678, -0.081); force (-0.4, 3.6, -0.2)
H14: at (3.524, -2.260, 0.544); force (2.4, 0.6, 2.1)
H15: at (2.388, -0.177, 0.501); force (-8.4, 4.4, 0.6)
H16: at (2.086, -0.355, -1.231); force (-8.0, 4.1, 2.9)
H17: at (1.170, 2.038, -0.397); force (-0.7, 21.2, -1.7)
H18: at (-1.013, 3.200, -0.135); force (0.0, -4.1, 0.2)
H19: at (-4.249, 1.387, 0.582); force (-1.4, -0.8, 0.5)
H20: at (-2.923, -0.560, 0.543); force (43.4, -32.7, -4.1)
H21: at (-0.740, -1.726, 0.286); force (-19.1, 348.6, -30.2)

Bond to hydrogen, length, relaxed length, force on H away from its neighbour:
C1–H12 1.095 1.095 0.3
C1–H13 1.086 1.086 -3.5
C1–H14 1.093 1.093 3.2
C3–H15 1.098 1.098 -3.3
C3–H16 1.099 1.099 -4.7
C5–H17 1.084 1.084 10.8
C6–H18 1.081 1.081 -4.1
C8–H19 1.105 1.105 1.7
C10–H20 1.083 1.083 -19.8
C11–H21 1.403 1.079 -350.4

C=CO[C@H](/C=C\P(C)C)S(C)(=O)=O

Energy above the relaxed shape: 45.9 kJ/mol

C1: at (-2.795, -0.946, 0.603); force (-212.7, -219.1, -285.0)
C2: at (-2.643, -1.486, -0.627); force (107.5, 50.5, 27.6)
O3: at (-1.486, -1.449, -1.405); force (-86.3, -8.5, 48.2)
C4: at (-0.399, -0.760, -0.838); force (21.6, 29.9, -108.9)
C5: at (-0.492, 0.714, -1.046); force (12.7, 118.4, 70.8)
C6: at (-0.102, 1.652, -0.143); force (-2.3, -238.9, 25.0)
P7: at (0.564, 1.204, 1.521); force (27.3, 54.2, -60.6)
C8: at (2.336, 1.694, 1.224); force (-49.8, -194.7, 98.4)
C9: at (0.014, 2.717, 2.412); force (-61.2, -89.4, 116.1)
S10: at (1.064, -1.361, -1.765); force (-58.7, 7.8, 402.4)
C11: at (0.916, -3.092, -1.551); force (-69.5, 8.8, 70.6)
O12: at (0.909, -0.999, -3.089); force (-26.1, 55.8, -346.7)
O13: at (2.189, -0.888, -1.015); force (31.6, -19.8, 0.7)
H14: at (-3.760, -1.097, 1.032); force (-32.6, 3.0, 33.7)
H15: at (-2.101, -0.408, 1.092); force (218.8, 160.4, 148.3)
H16: at (-3.386, -2.029, -1.190); force (-17.8, 3.4, 26.9)
H17: at (-0.250, -1.016, 0.189); force (18.3, -22.3, 71.0)
H18: at (-0.905, 1.051, -1.990); force (5.3, -24.6, -9.9)
H19: at (-0.202, 2.673, -0.378); force (-12.9, 115.1, -35.6)
H20: at (2.856, 1.634, 2.182); force (2.0, 10.4, -4.6)
H21: at (2.770, 0.955, 0.560); force (6.7, -3.0, -13.1)
H22: at (2.416, 2.649, 0.819); force (12.6, 164.2, -67.1)
H23: at (0.456, 2.696, 3.432); force (-22.1, 8.4, -59.1)
H24: at (0.312, 3.609, 1.911); force (17.0, 67.4, -34.9)
H25: at (-1.089, 2.692, 2.542); force (63.1, 8.2, -13.4)
H26: at (1.792, -3.453, -1.992); force (126.6, -78.0, -82.3)
H27: at (0.961, -3.351, -0.487); force (-23.1, 23.9, -24.8)
H28: at (0.028, -3.471, -2.048); force (3.9, 8.2, 6.5)

Bond to hydrogen, length, relaxed length, force on H away from its neighbour:
C1–H14 1.067 1.077 42.6
C1–H15 1.005 1.079 309.1
C2–H16 1.079 1.080 -3.5
C4–H17 1.069 1.094 76.1
C5–H18 1.084 1.083 -1.0
C6–H19 1.052 1.087 120.8
C8–H20 1.092 1.090 -3.7
C8–H21 1.084 1.088 12.8
C8–H22 1.040 1.090 177.8
C9–H23 1.112 1.089 -63.2
C9–H24 1.066 1.091 77.6
C9–H25 1.111 1.089 -64.4
C11–H26 1.045 1.088 167.8
C11–H27 1.096 1.086 -30.7
C11–H28 1.086 1.084 -9.0

CC(=O)NC(=O)C(=O)B(O)O

Energy above the relaxed shape: 49.3 kJ/mol

C1: at (2.038, 0.999, 1.815); force (-40.2, -50.1, 78.8)
C2: at (0.898, 0.072, 2.315); force (221.9, 401.0, -1020.9)
O3: at (0.730, -0.292, 3.349); force (-152.7, -311.8, 855.5)
N4: at (0.000, -0.305, 1.230); force (-17.7, -31.9, 80.1)
C5: at (-0.035, -0.010, -0.094); force (14.5, 2.8, 29.2)
O6: at (0.752, 0.692, -0.708); force (0.7, 3.2, -9.5)
C7: at (-1.217, -0.665, -0.829); force (-2.3, -1.7, 3.9)
O8: at (-1.985, -1.367, -0.196); force (-2.0, -0.1, -6.0)
B9: at (-1.425, -0.413, -2.418); force (-2.2, -2.3, 2.4)
O10: at (-2.485, -1.012, -2.995); force (-1.1, -1.6, 1.4)
O11: at (-0.588, 0.355, -3.133); force (0.7, 1.3, -2.9)
H12: at (1.652, 1.920, 1.383); force (-13.8, -8.5, 7.4)
H13: at (2.635, 1.205, 2.696); force (16.1, 13.5, -5.7)
H14: at (2.639, 0.522, 1.043); force (-11.9, -11.7, 7.2)
H15: at (-0.745, -0.909, 1.556); force (-12.9, -3.8, -22.1)
H16: at (-2.987, -1.528, -2.358); force (2.3, 2.1, -1.1)
H17: at (0.112, 0.705, -2.566); force (0.7, -0.3, 2.4)

Bond to hydrogen, length, relaxed length, force on H away from its neighbour:
C1–H12 1.088 1.088 -5.2
C1–H13 1.084 1.084 6.8
C1–H14 1.088 1.088 -6.6
N4–H15 1.013 1.013 4.6
O10–H16 0.961 0.961 -3.1
O11–H17 0.966 0.966 1.8